Computed enthalpies of homolysis (isolated molecules, 298.15 K, ±2 kJ/mol)

**C=Cc1cccc2cc(CO)[nH]c12**

bond: radicals formed, enthalpy of homolysis (kJ/mol)
- C-C: [CH]=C + OCc1cc2ccc[c]c2[nH]1, 489.4
- C-C: C=Cc1cccc2c[c][nH]c12 + [CH2]O, 450.1
- C-O: [CH2]c1cc2cccc(C=C)c2[nH]1 + [OH], 330.9
- C-H: [CH]=Cc1cccc2cc(CO)[nH]c12 + [H], 454.1
- C-H: C=[C]c1cccc2cc(CO)[nH]c12 + [H], 424.0
- C-H: C=Cc1[c]ccc2cc(CO)[nH]c12 + [H], 473.4
- C-H: C=Cc1c[c]cc2cc(CO)[nH]c12 + [H], 473.3
- C-H: C=Cc1cc[c]c2cc(CO)[nH]c12 + [H], 473.9
- C-H: C=Cc1cccc2[c]c(CO)[nH]c12 + [H], 501.6
- C-H: C=Cc1cccc2cc([CH]O)[nH]c12 + [H], 345.0
- O-H: C=Cc1cccc2cc(C[O])[nH]c12 + [H], 440.2
- N-H: C=Cc1cccc2c1[N]C(CO)=C2 + [H], 381.8

**C=Cc1cccc2cc(Cl)[nH]c12**

- C-C: [CH]=C + Clc1cc2ccc[c]c2[nH]1, 490.7
- C-Cl: C=Cc1cccc2c[c][nH]c12 + [Cl], 424.5
- C-H: [CH]=Cc1cccc2cc(Cl)[nH]c12 + [H], 454.3
- C-H: C=[C]c1cccc2cc(Cl)[nH]c12 + [H], 425.1
- C-H: C=Cc1[c]ccc2cc(Cl)[nH]c12 + [H], 474.0
- C-H: C=Cc1c[c]cc2cc(Cl)[nH]c12 + [H], 473.5
- C-H: C=Cc1cc[c]c2cc(Cl)[nH]c12 + [H], 475.1
- C-H: C=Cc1cccc2[c]c(Cl)[nH]c12 + [H], 506.9
- N-H: C=Cc1cccc2c1[N]C(Cl)=C2 + [H], 370.6

**C=Cc1cccc2cc(N(C)C)[nH]c12**

- C-C: [CH]=C + CN(C)c1cc2ccc[c]c2[nH]1, 488.7
- C-N: C=Cc1cccc2c[c][nH]c12 + C[N]C, 428.3
- C-N: C=Cc1cccc2cc([N]C)[nH]c12 + [CH3], 259.1
- C-H: [CH]=Cc1cccc2cc(N(C)C)[nH]c12 + [H], 452.6
- C-H: C=[C]c1cccc2cc(N(C)C)[nH]c12 + [H], 424.6
- C-H: C=Cc1[c]ccc2cc(N(C)C)[nH]c12 + [H], 472.7
- C-H: C=Cc1c[c]cc2cc(N(C)C)[nH]c12 + [H], 472.4
- C-H: C=Cc1cc[c]c2cc(N(C)C)[nH]c12 + [H], 473.4
- C-H: C=Cc1cccc2[c]c(N(C)C)[nH]c12 + [H], 502.0
- C-H: [CH2]N(C)c1cc2cccc(C=C)c2[nH]1 + [H], 381.2
- N-H: C=Cc1cccc2c1[N]C(N(C)C)=C2 + [H], 338.0

**C=Cc1cccc2cc(N)[nH]c12**

- C-C: [CH]=C + Nc1cc2ccc[c]c2[nH]1, 488.3
- C-N: C=Cc1cccc2c[c][nH]c12 + [NH2], 457.8
- C-H: [CH]=Cc1cccc2cc(N)[nH]c12 + [H], 466.9
- C-H: C=[C]c1cccc2cc(N)[nH]c12 + [H], 424.8
- C-H: C=Cc1[c]ccc2cc(N)[nH]c12 + [H], 472.7
- C-H: C=Cc1c[c]cc2cc(N)[nH]c12 + [H], 472.5
- C-H: C=Cc1cc[c]c2cc(N)[nH]c12 + [H], 473.5
- C-H: C=Cc1cccc2[c]c(N)[nH]c12 + [H], 503.4
- N-H: C=Cc1cccc2cc([NH])[nH]c12 + [H], 332.9
- N-H: C=Cc1cccc2c1[N]C(N)=C2 + [H], 344.0

**C=Cc1cccc2cc(O)[nH]c12**

- C-C: [CH]=C + Oc1cc2ccc[c]c2[nH]1, 489.8
- C-O: C=Cc1cccc2c[c][nH]c12 + [OH], 489.7
- C-H: [CH]=Cc1cccc2cc(O)[nH]c12 + [H], 454.4
- C-H: C=[C]c1cccc2cc(O)[nH]c12 + [H], 426.1
- C-H: C=Cc1[c]ccc2cc(O)[nH]c12 + [H], 474.2
- C-H: C=Cc1c[c]cc2cc(O)[nH]c12 + [H], 472.7
- C-H: C=Cc1cc[c]c2cc(O)[nH]c12 + [H], 473.9
- C-H: C=Cc1cccc2[c]c(O)[nH]c12 + [H], 504.8
- O-H: C=Cc1cccc2cc([O])[nH]c12 + [H], 291.9
- N-H: C=Cc1cccc2c1[N]C(O)=C2 + [H], 344.9

**C=Cc1cccc2cc(OC(C)=O)[nH]c12**

- C-C: [CH]=C + CC(=O)Oc1cc2ccc[c]c2[nH]1, 490.7
- C-O: C=Cc1cccc2c[c][nH]c12 + CC([O])=O, 444.8
- C-O: C=Cc1cccc2cc([O])[nH]c12 + C[C]=O, 247.2
- C-C: C=Cc1cccc2cc(O[C]=O)[nH]c12 + [CH3], 399.3
- C-H: [CH]=Cc1cccc2cc(OC(C)=O)[nH]c12 + [H], 455.8
- C-H: C=[C]c1cccc2cc(OC(C)=O)[nH]c12 + [H], 426.3
- C-H: C=Cc1[c]ccc2cc(OC(C)=O)[nH]c12 + [H], 474.0
- C-H: C=Cc1c[c]cc2cc(OC(C)=O)[nH]c12 + [H], 472.9
- C-H: C=Cc1cc[c]c2cc(OC(C)=O)[nH]c12 + [H], 474.4
- C-H: C=Cc1cccc2[c]c(OC(C)=O)[nH]c12 + [H], 506.9
- C-H: [CH2]C(=O)Oc1cc2cccc(C=C)c2[nH]1 + [H], 409.8
- N-H: C=Cc1cccc2c1[N]C(OC(C)=O)=C2 + [H], 368.7

**C=Cc1cccc2cc(OC)[nH]c12**

- C-C: [CH]=C + COc1cc2ccc[c]c2[nH]1, 489.8
- C-O: C=Cc1cccc2c[c][nH]c12 + C[O], 455.6
- C-O: C=Cc1cccc2cc([O])[nH]c12 + [CH3], 203.8
- C-H: [CH]=Cc1cccc2cc(OC)[nH]c12 + [H], 454.4
- C-H: C=[C]c1cccc2cc(OC)[nH]c12 + [H], 426.1
- C-H: C=Cc1[c]ccc2cc(OC)[nH]c12 + [H], 474.0
- C-H: C=Cc1c[c]cc2cc(OC)[nH]c12 + [H], 472.6
- C-H: C=Cc1cc[c]c2cc(OC)[nH]c12 + [H], 473.8
- C-H: C=Cc1cccc2[c]c(OC)[nH]c12 + [H], 504.4
- C-H: [CH2]Oc1cc2cccc(C=C)c2[nH]1 + [H], 414.0
- N-H: C=Cc1cccc2c1[N]C(OC)=C2 + [H], 347.4

**C=Cc1cccc2cc(S(C)(=O)=O)[nH]c12**

- C-C: [CH]=C + CS(=O)(=O)c1cc2ccc[c]c2[nH]1, 492.1
- C-S: C=Cc1cccc2c[c][nH]c12 + C[S](=O)=O, 372.1
- C-S: C=Cc1cccc2cc([S](=O)=O)[nH]c12 + [CH3], 302.8
- C-H: [CH]=Cc1cccc2cc(S(C)(=O)=O)[nH]c12 + [H], 455.4
- C-H: C=[C]c1cccc2cc(S(C)(=O)=O)[nH]c12 + [H], 424.1
- C-H: C=Cc1[c]ccc2cc(S(C)(=O)=O)[nH]c12 + [H], 474.0
- C-H: C=Cc1c[c]cc2cc(S(C)(=O)=O)[nH]c12 + [H], 474.3
- C-H: C=Cc1cc[c]c2cc(S(C)(=O)=O)[nH]c12 + [H], 476.2
- C-H: C=Cc1cccc2[c]c(S(C)(=O)=O)[nH]c12 + [H], 506.7
- C-H: [CH2]S(=O)(=O)c1cc2cccc(C=C)c2[nH]1 + [H], 433.4
- N-H: C=Cc1cccc2c1[N]C(S(C)(=O)=O)=C2 + [H], 388.5